Bond dissociation enthalpies of C=C=CC(C)(C)C, computed (isolated molecules, 298.15 K, machine-learned potential, ±1.8 kJ/mol)

bond	radicals formed	bond dissociation enthalpy (kJ/mol)
C-C	C=C=C[C](C)C + [CH3] (methyl radical)	313.0
C-C	[CH]=C=C + C[C](C)C (tert-butyl radical)	323.4
C-H	C=C=[C]C(C)(C)C + [H] (hydrogen atom)	371.0
C-H	[CH]=C=CC(C)(C)C + [H] (hydrogen atom)	378.3
C-H	[CH2]C(C)(C)C=C=C + [H] (hydrogen atom)	428.1